## Tautomers, calculated (isolated molecules, 298.15 K, ±2 kJ/mol)

tautomer A,tautomer B,ΔH (A to B) (kJ/mol),ΔG (A to B) (kJ/mol)
NCCOC(=S)Cc1ccc(C(F)(F)F)cc1,NCCOC(S)=Cc1ccc(C(F)(F)F)cc1,56,53
O=C(O)CC(=S)OCc1ccc(Cl)cc1,O=C(O)C=C(S)OCc1ccc(Cl)cc1,26,30
O=C(O)CC(=S)OCc1ccc(Cl)cc1,OC(O)=CC(=S)OCc1ccc(Cl)cc1,27,31
O=C(O)CCC(=S)OCC1CC1,O=C(O)CC=C(S)OCC1CC1,59,55
O=C(O)CCC(=S)OCC1CC1,OC(O)=CCC(=S)OCC1CC1,95,96
O=C(O)CCC(=S)OCC1CC1,OC(O)=CC=C(S)OCC1CC1,130,130
O=C(O)COC(=S)CS,OC(O)=COC(=S)CS,103,102
O=C(O)COC(=S)CS,OC(O)=COC(S)C=S,169,166
O=C(O)COC(=S)CS,O=C(O)COC(S)=CS,57,54
O=C(O)COC(=S)CS,O=C(O)COC(S)C=S,72,71